Calculated isomers of C13H15NO3 (isolated molecules, 298.15 K, ±1.1 kJ/mol):

isomer                          ΔH relative to the lowest isomer listed (kJ/mol)
COC(=O)C/C=C\c1cccc(NC(C)=O)c1  0
COC(=O)C/C=C/c1cccc(NC(C)=O)c1  1